Calculated positions (bohr), relaxed positions (bohr), forces (hartree/bohr, ±0.00018) and work on the way back, half of force times distance (hartree), distorted molecules. Atoms in the order of the SMILES, hydrogens last

## CO[C@H](CC=O)Cc1ccco1

atom  x (bohr)  y (bohr)  z (bohr)  x0 (bohr)  y0 (bohr)  z0 (bohr)  Fx (hartree/bohr)  Fy (hartree/bohr)  Fz (hartree/bohr)  work (hartree)
C1    -2.038    2.894     -4.738    -1.705     3.212      -4.708     0.0865             0.0604             0.0094             0.0241
O2    -1.502    3.548     -1.629    -1.459     3.629      -2.084     -0.0772            0.1634             -0.2007            0.0506
C3    -0.961    1.511     -0.779    -0.931     1.382      -0.727     0.0214             -0.2261            0.1038             0.0176
C4    -2.270    1.694     1.824     -2.220     1.630      1.810      0.0453             0.0261             0.0563             -0.0001
C5    -5.101    1.744     1.844     -5.051     1.433      1.635      0.0448             -0.0903            -0.2689            0.0433
O6    -6.352    0.872     -0.482    -6.177     0.713      -0.211     0.0657             0.0558             0.1406             0.0204
C7    2.048     1.197     -0.591    1.932      1.038      -0.473     -0.0457            -0.1003            0.0322             0.0125
C8    2.850     -1.390    0.734     2.637      -1.414     0.688      -0.0585            0.0368             -0.1077            0.0083
C9    3.993     -2.067    2.763     3.806      -2.075     2.874      0.0170             0.0005             0.0985             0.0039
C10   3.679     -4.753    2.841     3.880      -4.785     2.919      0.1445             -0.0024            0.2246             0.0233
C11   2.799     -5.619    0.917     2.745      -5.555     0.761      -0.0846            -0.0461            -0.1748            0.0144
O12   2.052     -3.607    -0.671    1.972      -3.530     -0.626     0.0135             0.0158             0.0194             0.0005
H13   -3.744    1.742     -5.268    -3.305     1.966      -5.097     0.0237             0.0071             0.0216             0.0078
H14   -2.063    4.919     -5.440    -2.030     5.039      -5.581     -0.0112            -0.0277            0.0048             -0.0022
H15   0.227     2.284     -5.403    0.008      2.382      -5.515     -0.0769            0.0028             0.0181             0.0075
H16   -2.052    -0.341    -1.612    -1.728     -0.238     -1.730     0.0333             0.0379             0.0088             0.0068
H17   -1.482    0.398     3.285     -1.573     0.162      3.119      -0.0132            -0.0053            -0.0087            0.0019
H18   -1.336    3.563     2.712     -1.734     3.443      2.668      -0.0301            -0.0286            -0.0170            0.0081
H19   -6.089    2.036     3.286     -6.093     1.966      3.363      -0.0880            0.0286             0.1207             0.0038
H20   2.512     2.678     0.531     2.698      2.566      0.675      0.0257             0.0453             0.0332             0.0022
H21   2.976     1.186     -2.318    2.778      1.190      -2.348     0.0109             0.0074             -0.0363            -0.0005
H22   4.511     -0.932    4.501     4.533      -0.792     4.272      -0.0023            -0.0119            -0.0329            0.0029
H23   4.808     -6.164    4.363     4.673      -5.981     4.355      -0.0384            0.0447             -0.0402            0.0068
H24   2.636     -7.538    0.255     2.351      -7.379     -0.038     -0.0064            0.0057             -0.0049            0.0021

Sum of the work: 0.2663 hartree. Energy above the relaxed shape: 0.2814 hartree

## NC(=O)[C@H]1C(=O)NC(=O)[C@@H]1c1ccc(F)cc1

atom  x (bohr)  y (bohr)  z (bohr)  x0 (bohr)  y0 (bohr)  z0 (bohr)  Fx (hartree/bohr)  Fy (hartree/bohr)  Fz (hartree/bohr)  work (hartree)
N1    -2.580    1.679     -6.233    -2.562     1.653      -6.219     0.0187             -0.0095            0.0272             0.0005
C2    -2.198    0.160     -4.195    -2.274     0.150      -4.178     -0.0249            0.0037             -0.0035            0.0009
O3    -2.555    -2.100    -4.237    -2.544     -2.131     -4.203     0.0067             -0.0082            0.0006             0.0002
C4    -1.444    1.500     -1.753    -1.425     1.529      -1.783     0.0037             0.0185             -0.0173            0.0006
C5    -2.929    3.864     -1.207    -2.927     3.914      -1.221     -0.0183            0.0353             -0.0008            0.0009
O6    -3.477    5.590     -2.636    -3.418     5.615      -2.668     0.0066             -0.0156            0.0061             -0.0001
N7    -3.612    3.864     1.344     -3.610     3.821      1.278      0.0344             -0.0414            -0.0442            0.0024
C8    -2.870    1.676     2.541     -2.864     1.636      2.544      -0.0110            0.0042             0.0315             -0.0001
O9    -3.213    1.265     4.767     -3.219     1.255      4.752      0.0028             -0.0006            -0.0104            0.0001
C10   -1.686    0.020     0.631     -1.619     -0.093     0.613      0.0330             -0.0676            -0.0043            0.0050
C11   0.869     -1.271    1.462     0.844      -1.242     1.462      -0.0271            0.0309             0.0035             0.0008
C12   2.342     -0.164    3.310     2.367      -0.103     3.285      -0.0130            0.0167             -0.0039            0.0004
C13   4.640     -1.162    3.958     4.688      -1.146     3.939      0.0392             0.0153             0.0333             0.0007
C14   5.433     -3.293    2.752     5.451      -3.340     2.745      0.0124             -0.0325            -0.0070            0.0009
F15   7.718     -4.404    3.363     7.687      -4.360     3.373      -0.0235            0.0146             -0.0051            0.0007
C16   3.926     -4.521    0.936     3.986      -4.525     0.933      0.0608             -0.0124            0.0199             0.0018
C17   1.734     -3.424    0.283     1.674      -3.459     0.298      -0.0475            -0.0146            -0.0310            0.0014
H18   -3.235    0.873     -7.761    -3.246     0.850      -7.797     -0.0092            -0.0107            -0.0208            0.0005
H19   -2.791    3.512     -5.957    -2.740     3.533      -5.965     -0.0016            0.0194             0.0015             0.0002
H20   0.475     2.120     -2.176    0.524      2.130      -2.101     0.0049             0.0020             0.0073             0.0004
H21   -4.584    5.177     2.127     -4.583     5.217      2.133      -0.0257            0.0366             0.0208             0.0008
H22   -2.944    -1.627    0.199     -2.963     -1.616     0.241      0.0028             0.0146             0.0069             0.0002
H23   1.737     1.582     4.174     1.741      1.588      4.243      -0.0013            -0.0011            0.0038             0.0001
H24   5.893     -0.244    5.430     5.880      -0.295     5.359      -0.0184            -0.0134            -0.0210            0.0012
H25   4.757     -6.253    0.149     4.652      -6.243     0.055      -0.0120            0.0088             -0.0006            0.0007
H26   0.522     -4.335    -1.150    0.500      -4.336     -1.126     0.0077             0.0071             0.0076             0.0000

Sum of the work: 0.0211 hartree. Energy above the relaxed shape: 0.0210 hartree